**Calculated electron affinities of radicals (isolated molecules, 298.15 K, from a machine-learned potential, ±3 kJ/mol)**

| radical | anion | electron affinity (kJ/mol) |
| --- | --- | --- |
| C=CN1CCC(Cc2ccccc2)[CH]C1=O | C=CN1CCC(Cc2ccccc2)[CH-]C1=O | 181.4 |